Computed reaction enthalpies from bond strengths (gas phase, 298.15 K, bond dissociation enthalpies in kJ/mol, ±2 kJ/mol)

NCc1ccc(Cl)s1 + Br -> NCBr + Clc1cccs1; broken C-C in NCc1ccc(Cl)s1 420.3, Br-H in Br 364.7; formed C-Br in NCBr 285.1, C-H in Clc1cccs1 492.6; ΔH 785.0 - 777.7 = 7.3 kJ/mol